Calculated enthalpies of isomers of C6H13BrO2 (isolated molecules, 298.15 K, ±0.4 kcal/mol)

isomer: ΔH relative to the lowest isomer listed (kcal/mol)
COCC[C@H](Br)CCO: 25.3
COC[C@H](Br)CCCO: 25.3
CCC(CBr)(OC)OC: 25.0
CC(C)COCOCBr: 24.3
COCCC[C@H](Br)CO: 23.2
CCCC(Br)(OC)OC: 22.0
CC(C)(C)CC(O)(O)Br: 2.0
CC(C)(C)C(O)(O)CBr: 0.0